**Electron affinities of radicals, computed (gas phase, 298.15 K, ±2 kJ/mol)**

| radical | anion | electron affinity (kJ/mol) |
| --- | --- | --- |
| N#C[CH]C=Cc1cccc([N+](=O)[O-])c1 | N#C[CH-]C=Cc1cccc([N+](=O)[O-])c1 | 239.1 |
| C=C[C](C=O)CC(C=C)N(C)C | C=C[C-](C=O)CC(C=C)N(C)C | 178.7 |